Isomers of C7H7F3O3S, calculated (gas phase, 298.15 K, machine-learned potential, ±0.2 kcal/mol)

isomer: relative enthalpy (kcal/mol)
- C=C/C=C(/C(=O)S(C)(=O)=O)C(F)(F)F: 0.0
- C=C/C=C(\C(=O)S(C)(=O)=O)C(F)(F)F: 2.0